Bond dissociation enthalpies of Cc1cc(O)n[nH]1 (calculated, isolated molecules, 298.15 K, machine-learned potential, ±1.8 kJ/mol)

bond,radicals formed,bond dissociation enthalpy (kJ/mol)
O-H,Cc1cc([O])n[nH]1 + hydrogen atom ([H]),364.2
C-H,[CH2]c1cc(O)n[nH]1 + hydrogen atom ([H]),375.6
N-H,CC1=CC(O)=N[N]1 + hydrogen atom ([H]),404.2
C-C,methyl radical ([CH3]) + Oc1c[c][nH]n1,465.1
C-O,Cc1c[c]n[nH]1 + hydroxyl radical ([OH]),490.7
C-H,Cc1[c]c(O)n[nH]1 + hydrogen atom ([H]),509.2